Relaxed molecules: calculated positions (Å); atoms in the order of the SMILES, hydrogens last

atom x y z
C1 -1.733 1.356 2.021
S2 -1.411 -0.344 1.676
O3 -1.017 -0.970 2.898
O4 -2.501 -0.848 0.891
C5 -0.037 -0.312 0.606
C6 1.313 -0.198 0.855
C7 1.961 -0.233 -0.401
C8 0.979 -0.370 -1.356
C9 1.089 -0.435 -2.836
F10 0.266 -1.364 -3.343
F11 0.755 0.726 -3.419
F12 2.331 -0.726 -3.210
N13 -0.234 -0.405 -0.741
H14 -2.599 1.367 2.679
H15 -0.868 1.783 2.520
H16 -1.951 1.873 1.091
H17 1.767 -0.121 1.827
H18 3.017 -0.177 -0.593
H19 -1.127 -0.602 -1.163

Bonds of each atom but hydrogen, with their lengths:
C1: S2 1.764, H14 1.088, H15 1.086, H16 1.086
S2: C1 1.764, O3 1.428, O4 1.435, C5 1.742
O3: S2 1.428
O4: S2 1.435
C5: S2 1.742, C6 1.377, N13 1.365
C6: C5 1.377, C7 1.414, H17 1.076
C7: C6 1.414, C8 1.377, H18 1.075
C8: C7 1.377, C9 1.486, N13 1.360
C9: C8 1.486, F10 1.341, F11 1.341, F12 1.329
F10: C9 1.341
F11: C9 1.341
F12: C9 1.329
N13: C5 1.365, C8 1.360, H19 1.007

Double bonds: S2=O3, S2=O4
Aromatic bonds: C5:C6, C5:N13, C6:C7, C7:C8, C8:N13

SMILES: CS(=O)(=O)c1ccc(C(F)(F)F)[nH]1


atom x y z
C1 0.547 -1.602 -0.457
S2 0.607 -0.635 1.020
O3 0.125 -1.439 2.105
O4 1.897 -0.014 1.096
C5 -0.602 0.656 0.745
C6 -0.220 1.569 -0.373
C7 -0.926 1.640 -1.481
O8 -1.556 1.702 -2.453
H9 0.809 -0.979 -1.306
H10 1.287 -2.385 -0.318
H11 -0.444 -2.034 -0.561
H12 -1.562 0.168 0.589
H13 -0.632 1.170 1.706
H14 0.667 2.181 -0.309

Bonds of each atom but hydrogen, with their lengths:
C1: S2 1.766, H9 1.085, H10 1.086, H11 1.086
S2: C1 1.766, O3 1.434, O4 1.434, C5 1.790
O3: S2 1.434
O4: S2 1.434
C5: S2 1.790, C6 1.493, H12 1.088, H13 1.090
C6: C5 1.493, C7 1.316, H14 1.080
C7: C6 1.316, O8 1.160
O8: C7 1.160

Double bonds: S2=O3, S2=O4, C6=C7, C7=O8

SMILES: CS(=O)(=O)CC=C=O


atom x y z
O1 1.941 -2.047 0.557
C2 1.125 -1.300 1.032
C3 0.986 0.153 0.635
C4 1.806 0.465 -0.598
F5 1.718 1.828 -0.851
C6 -0.474 0.518 0.480
O7 -1.002 -0.344 -0.543
C8 -2.296 -0.153 -0.836
F9 -2.632 -0.990 -1.797
F10 -3.092 -0.376 0.217
F11 -2.546 1.092 -1.249
H12 0.423 -1.644 1.813
H13 1.369 0.747 1.472
H14 1.425 -0.066 -1.468
H15 2.851 0.211 -0.448
H16 -1.020 0.348 1.408
H17 -0.581 1.557 0.176

Bonds of each atom but hydrogen, with their lengths:
O1: C2 1.204
C2: O1 1.204, C3 1.513, H12 1.105
C3: C2 1.513, C4 1.513, C6 1.513, H13 1.095
C4: C3 1.513, F5 1.389, H14 1.088, H15 1.086
F5: C4 1.389
C6: C3 1.513, O7 1.438, H16 1.090, H17 1.088
O7: C6 1.438, C8 1.340
C8: O7 1.340, F9 1.318, F10 1.339, F11 1.335
F9: C8 1.318
F10: C8 1.339
F11: C8 1.335

Double bond: O1=C2

SMILES: O=C[C@@H](CF)COC(F)(F)F


atom x y z
F1 1.891 1.778 0.705
C2 1.693 1.157 -0.462
F3 2.829 1.269 -1.164
F4 0.758 1.853 -1.125
C5 1.332 -0.278 -0.274
C6 0.404 -0.958 -1.236
C7 -0.031 -0.725 0.183
C8 -1.133 0.224 0.482
C9 -2.315 -0.231 1.211
O10 -1.310 0.550 1.863
H11 2.172 -0.843 0.102
H12 0.649 -1.961 -1.550
H13 -0.050 -0.333 -1.990
H14 -0.010 -1.579 0.846
H15 -1.244 1.068 -0.186
H16 -2.370 -1.264 1.533
H17 -3.262 0.272 1.064

Bonds of each atom but hydrogen, with their lengths:
F1: C2 1.337
C2: F1 1.337, F3 1.340, F4 1.341, C5 1.492
F3: C2 1.340
F4: C2 1.341
C5: C2 1.492, C6 1.500, C7 1.505, H11 1.080
C6: C5 1.500, C7 1.502, H12 1.079, H13 1.079
C7: C5 1.505, C6 1.502, C8 1.485, H14 1.081
C8: C7 1.485, C9 1.461, O10 1.430, H15 1.082
C9: C8 1.461, O10 1.430, H16 1.083, H17 1.082
O10: C8 1.430, C9 1.430

SMILES: FC(F)(F)[C@@H]1C[C@@H]1[C@H]1CO1


atom x y z
C1 -0.724 1.365 1.573
C2 -0.585 0.464 0.380
C3 -1.592 0.147 -0.456
C4 -2.987 0.645 -0.381
N5 -3.771 0.205 -1.408
O6 -3.441 1.361 0.495
C7 0.755 -0.124 0.148
C8 1.243 -0.350 -1.143
C9 2.499 -0.906 -1.352
C10 3.266 -1.238 -0.250
F11 4.482 -1.774 -0.443
C12 2.828 -1.022 1.042
C13 1.575 -0.454 1.232
H14 -0.839 0.766 2.480
H15 -1.600 1.996 1.491
H16 0.175 1.967 1.690
H17 -1.387 -0.555 -1.256
H18 -4.720 0.527 -1.446
H19 -3.401 -0.326 -2.172
H20 0.648 -0.060 -1.996
H21 2.890 -1.067 -2.345
H22 3.460 -1.291 1.876
H23 1.227 -0.279 2.240

Bonds of each atom but hydrogen, with their lengths:
C1: C2 1.501, H14 1.093, H15 1.083, H16 1.088
C2: C1 1.501, C3 1.347, C7 1.482
C3: C2 1.347, C4 1.483, H17 1.084
C4: C3 1.483, N5 1.365, O6 1.219
N5: C4 1.365, H18 1.003, H19 1.001
O6: C4 1.219
C7: C2 1.482, C8 1.399, C13 1.399
C8: C7 1.399, C9 1.389, H20 1.080
C9: C8 1.389, C10 1.383, H21 1.079
C10: C9 1.383, F11 1.343, C12 1.381
F11: C10 1.343
C12: C10 1.381, C13 1.389, H22 1.080
C13: C7 1.399, C12 1.389, H23 1.081

Double bonds: C2=C3, C4=O6
Aromatic bonds: C7:C8, C7:C13, C8:C9, C9:C10, C10:C12, C12:C13

SMILES: C/C(=C\C(N)=O)c1ccc(F)cc1


atom x y z
C1 0.695 -0.370 -2.617
C2 -0.783 -0.104 -2.709
O3 -1.455 -0.452 -3.652
C4 -1.414 0.606 -1.517
C5 -1.797 -0.423 -0.495
C6 -1.186 -0.653 0.680
C7 -0.044 0.073 1.190
C8 0.536 -0.203 2.369
C9 1.701 0.575 2.819
O10 2.242 1.461 2.203
O11 2.119 0.177 4.039
H12 1.016 -0.995 -3.444
H13 1.233 0.579 -2.642
H14 0.932 -0.848 -1.667
H15 -0.721 1.337 -1.107
H16 -2.307 1.117 -1.875
H17 -2.634 -1.055 -0.769
H18 -1.570 -1.448 1.310
H19 0.386 0.877 0.605
H20 0.173 -0.987 3.019
H21 2.876 0.733 4.260

Bonds of each atom but hydrogen, with their lengths:
C1: C2 1.505, H12 1.085, H13 1.091, H14 1.090
C2: C1 1.505, O3 1.209, C4 1.524
O3: C2 1.209
C4: C2 1.524, C5 1.500, H15 1.088, H16 1.089
C5: C4 1.500, C6 1.344, H17 1.084
C6: C5 1.344, C7 1.446, H18 1.085
C7: C6 1.446, C8 1.343, H19 1.083
C8: C7 1.343, C9 1.471, H20 1.081
C9: C8 1.471, O10 1.207, O11 1.350
O10: C9 1.207
O11: C9 1.350, H21 0.965

Double bonds: C2=O3, C5=C6, C7=C8, C9=O10

SMILES: CC(=O)C/C=C\C=C\C(=O)O


atom x y z
C1 2.384 -0.322 -0.341
C2 1.852 0.134 0.805
C3 2.683 0.919 1.776
C4 0.435 -0.114 1.129
S5 -0.243 0.508 2.485
C6 -0.405 -0.922 0.187
P7 -0.946 0.041 -1.322
C8 -2.061 1.258 -0.524
C9 -2.205 -1.161 -1.911
H10 3.421 -0.126 -0.577
H11 1.811 -0.868 -1.074
H12 2.272 1.918 1.918
H13 2.689 0.445 2.756
H14 3.704 1.002 1.412
H15 -1.297 -1.259 0.714
H16 0.140 -1.794 -0.180
H17 -2.620 1.777 -1.303
H18 -2.759 0.782 0.166
H19 -1.478 1.997 0.023
H20 -1.712 -2.059 -2.283
H21 -2.761 -0.718 -2.736
H22 -2.904 -1.437 -1.121

Bonds of each atom but hydrogen, with their lengths:
C1: C2 1.343, H10 1.081, H11 1.079
C2: C1 1.343, C3 1.500, C4 1.475
C3: C2 1.500, H12 1.090, H13 1.089, H14 1.087
C4: C2 1.475, S5 1.639, C6 1.499
S5: C4 1.639
C6: C4 1.499, P7 1.870, H15 1.089, H16 1.092
P7: C6 1.870, C8 1.833, C9 1.838
C8: P7 1.833, H17 1.090, H18 1.091, H19 1.089
C9: P7 1.838, H20 1.090, H21 1.089, H22 1.090

Double bonds: C1=C2, C4=S5

SMILES: C=C(C)C(=S)CP(C)C


atom x y z
C1 -0.311 -2.160 3.606
C2 0.108 -1.160 2.564
C3 1.205 -1.395 1.741
C4 1.609 -0.455 0.796
C5 0.922 0.745 0.644
C6 1.296 1.727 -0.432
C7 0.321 1.708 -1.615
P8 0.222 0.081 -2.494
C9 -0.783 0.638 -3.930
C10 -1.116 -0.759 -1.552
C11 -0.177 0.984 1.473
C12 -0.578 0.046 2.415
H13 0.125 -1.913 4.575
H14 -1.393 -2.173 3.725
H15 0.018 -3.163 3.341
H16 1.752 -2.325 1.835
H17 2.456 -0.666 0.158
H18 2.300 1.499 -0.793
H19 1.324 2.736 -0.015
H20 -0.680 2.007 -1.291
H21 0.651 2.437 -2.360
H22 -0.175 1.252 -4.593
H23 -1.117 -0.234 -4.492
H24 -1.657 1.210 -3.615
H25 -1.456 -1.620 -2.128
H26 -1.963 -0.093 -1.379
H27 -0.742 -1.114 -0.593
H28 -0.729 1.910 1.371
H29 -1.436 0.251 3.042

Bonds of each atom but hydrogen, with their lengths:
C1: C2 1.504, H13 1.091, H14 1.089, H15 1.088
C2: C1 1.504, C3 1.391, C12 1.395
C3: C2 1.391, C4 1.393, H16 1.083
C4: C3 1.393, C5 1.391, H17 1.081
C5: C4 1.391, C6 1.504, C11 1.397
C6: C5 1.504, C7 1.533, H18 1.091, H19 1.092
C7: C6 1.533, P8 1.852, H20 1.094, H21 1.093
P8: C7 1.852, C9 1.839, C10 1.839
C9: P8 1.839, H22 1.089, H23 1.090, H24 1.091
C10: P8 1.839, H25 1.090, H26 1.091, H27 1.089
C11: C5 1.397, C12 1.389, H28 1.083
C12: C2 1.395, C11 1.389, H29 1.082

Aromatic bonds: C2:C3, C2:C12, C3:C4, C4:C5, C5:C11, C11:C12

SMILES: Cc1ccc(CCP(C)C)cc1